Heats of reaction (computed, isolated molecules, 298.15 K, ±3 kJ/mol)

| reaction | reaction enthalpy (kJ/mol) | Gibbs energy of reaction (kJ/mol) | log10 K |
| --- | --- | --- | --- |
| N#CC1CCC(C#N)C1 + chlorine, ClCl = N#CC1CCC(C#N)C1Cl + hydrogen chloride, Cl | -115 | -113 | 19.8 |
| N#CC1CCC(C#N)C1 + methane, C = hydrogen cyanide, C#N + CC1CCC(C#N)C1 | 34 | 32 | -5.6 |
| N#CC1CCC(C#N)C1 + water, O = N#CC1CCC(C(N)=O)C1 | -80 | -34 | 5.9 |
| N#CC1CCC(C#N)C1 + chlorine, ClCl = N#CC1CC(Cl)C(C#N)C1 + hydrogen chloride, Cl | -119 | -116 | 20.4 |
| N#CC1CCC(c2ccccc2)C1 + nitric acid, O[N+](=O)[O-] = N#CC1CCC(c2ccc([N+](=O)[O-])cc2)C1 + water, O | -129 | -123 | 21.5 |
| N#CC1CCC(c2ccccc2)C1 + water, O = NC(=O)C1CCC(c2ccccc2)C1 | -74 | -28 | 4.9 |
| N#CC1CCC(c2ccccc2)C1 + chlorine, ClCl = N#CC1CC(Cl)C(c2ccccc2)C1 + hydrogen chloride, Cl | -126 | -124 | 21.7 |
| N#CC1CCC(c2ccccc2)C1 + methane, C = hydrogen cyanide, C#N + CC1CCC(c2ccccc2)C1 | 42 | 38 | -6.7 |